# Computed acidities (gas phase, 298.15 K, from a machine-learned potential, ±0.6 kcal/mol)

## NC(=O)C1CC(O)OC1=O

| ion formed | atom | deprotonation enthalpy (kcal/mol) |
| --- | --- | --- |
| NC(=O)[C-]1CC(O)OC1=O | C | 339.5 |
| [NH-]C(=O)C1CC(O)OC1=O | N | 343.9 |

## COc1csc(S(C)(=O)=O)n1

| ion formed | atom | deprotonation enthalpy (kcal/mol) |
| --- | --- | --- |
| [CH2-]S(=O)(=O)c1nc(OC)cs1 | C | 356.0 |

## COC(=O)C(N)C(=O)OCC(C)C

| ion formed | atom | deprotonation enthalpy (kcal/mol) |
| --- | --- | --- |
| COC(=O)[C-](N)C(=O)OCC(C)C | C | 349.0 |
| COC(=O)C([NH-])C(=O)OCC(C)C | N | 381.1 |

## C=CCC1CCCNC1NC=O

| ion formed | atom | deprotonation enthalpy (kcal/mol) |
| --- | --- | --- |
| C=CCC1CCCNC1[N-]C=O | N | 350.7 |
| C=CCC1CCC[N-]C1NC=O | N | 375.0 |

## OCCC=CC=Nc1ccccc1

| ion formed | atom | deprotonation enthalpy (kcal/mol) |
| --- | --- | --- |
| [O-]CCC=CC=Nc1ccccc1 | O | 366.3 |

## CCC(O)C(=O)OCc1ccccc1

| ion formed | atom | deprotonation enthalpy (kcal/mol) |
| --- | --- | --- |
| CCC([O-])C(=O)OCc1ccccc1 | O | 364.9 |
| CC[C-](O)C(=O)OCc1ccccc1 | C | 366.8 |